Computed geometry and vibrations (gas phase, Å, at the energy minimum):

**C[P@](CF)N1COC[C@@H](F)C1, C6H12F2NOP**

23
C[P@](CF)N1COC[C@@H](F)C1 C6H12F2NOP
C -2.45 1.42 -0.73
P -1.59 0.41 0.52
C -0.58 1.75 1.29
F -0.06 2.67 0.38
N -0.50 -0.48 -0.45
C 0.57 0.14 -1.19
O 1.74 0.30 -0.41
C 2.24 -0.96 -0.00
C 1.20 -1.75 0.77
F 0.98 -1.12 1.99
C -0.11 -1.80 0.01
H -3.09 0.77 -1.33
H -1.76 1.96 -1.38
H -3.08 2.15 -0.22
H -1.22 2.30 1.98
H 0.25 1.31 1.83
H 0.80 -0.48 -2.06
H 0.29 1.14 -1.51
H 3.11 -0.77 0.62
H 2.54 -1.55 -0.88
H 1.57 -2.75 0.98
H 0.02 -2.46 -0.85
H -0.89 -2.21 0.65

Frequencies (harmonic, cm-1): 66, 78, 112, 138, 184, 201, 210, 223, 264, 316, 349, 385, 440, 476, 509, 574, 655, 701, 718, 816, 834, 863, 899, 911, 927, 949, 982, 1005, 1029, 1067, 1088, 1141, 1196, 1228, 1261, 1265, 1317, 1324, 1343, 1363, 1365, 1380, 1386, 1418, 1427, 1462, 1468, 1472, 1475, 1488, 1508, 2974, 2983, 3011, 3043, 3050, 3066, 3115, 3124, 3128, 3131, 3145, 3166
Zero-point energy: 491.6 kJ/mol
Entropy at 298.15 K (vibrations below 60 cm^-1 counted as 60): 440.5 J/(mol K)
Rotational constants (GHz): 1.479, 0.765, 0.715

**C[P@](CF)NC(=O)c1ccccc1F, C9H10F2NOP**

24
C[P@](CF)NC(=O)c1ccccc1F C9H10F2NOP
C 1.79 2.56 1.54
P 1.45 2.40 -0.26
C 0.13 3.66 -0.43
F -0.94 3.47 0.46
N 0.37 1.05 -0.27
C 0.89 -0.21 -0.31
O 2.09 -0.40 -0.32
C -0.06 -1.37 -0.35
C 0.51 -2.64 -0.46
C -0.27 -3.79 -0.50
C -1.65 -3.69 -0.43
C -2.25 -2.44 -0.31
C -1.45 -1.32 -0.28
F -2.08 -0.13 -0.16
H 2.39 1.71 1.84
H 0.87 2.59 2.12
H 2.36 3.47 1.71
H 0.55 4.64 -0.24
H -0.28 3.63 -1.44
H -0.61 1.17 -0.10
H 1.59 -2.69 -0.52
H 0.20 -4.76 -0.59
H -2.27 -4.57 -0.45
H -3.32 -2.32 -0.24

Frequencies (harmonic, cm-1): 20, 46, 61, 71, 124, 141, 180, 199, 222, 249, 255, 310, 326, 365, 434, 445, 526, 541, 548, 570, 647, 687, 698, 723, 772, 798, 801, 810, 847, 888, 893, 915, 934, 984, 1011, 1024, 1053, 1115, 1145, 1170, 1237, 1251, 1264, 1308, 1315, 1329, 1348, 1462, 1470, 1472, 1479, 1496, 1523, 1626, 1662, 1719, 3038, 3057, 3119, 3128, 3143, 3195, 3208, 3217, 3221, 3610
Zero-point energy: 469.2 kJ/mol
Entropy at 298.15 K (vibrations below 60 cm^-1 counted as 60): 496.5 J/(mol K)
Rotational constants (GHz): 1.264, 0.347, 0.287

**C[P@](CF)O[C@]1(C)COCC[C@]1(Cl)C(F)(F)F, C9H14ClF4O2P**

31
C[P@](CF)O[C@]1(C)COCC[C@]1(Cl)C(F)(F)F C9H14ClF4O2P
C 1.53 0.64 -2.95
P 1.08 1.44 -1.38
C 2.67 1.23 -0.49
F 3.21 -0.05 -0.60
O 0.24 0.16 -0.74
C -0.90 0.36 0.10
C -2.05 0.98 -0.69
C -0.55 1.28 1.27
O 0.57 0.84 2.01
C 0.32 -0.42 2.61
C 0.02 -1.48 1.56
C -1.16 -1.07 0.68
Cl -2.66 -1.03 1.66
C -1.40 -2.16 -0.38
F -1.69 -3.32 0.22
F -0.33 -2.38 -1.13
F -2.41 -1.88 -1.20
H 0.65 0.56 -3.58
H 2.27 1.25 -3.46
H 1.94 -0.36 -2.77
H 3.40 1.94 -0.89
H 2.51 1.43 0.57
H -1.76 1.99 -0.96
H -2.24 0.41 -1.60
H -2.96 1.01 -0.10
H -0.28 2.26 0.86
H -1.42 1.40 1.92
H 1.22 -0.68 3.15
H -0.50 -0.33 3.32
H 0.89 -1.60 0.91
H -0.20 -2.43 2.04

Frequencies (harmonic, cm-1): 28, 41, 53, 80, 110, 123, 158, 180, 192, 202, 208, 222, 227, 248, 260, 277, 296, 316, 325, 363, 381, 388, 421, 457, 498, 526, 554, 583, 618, 630, 675, 724, 731, 744, 825, 830, 879, 902, 915, 930, 933, 972, 984, 1033, 1046, 1050, 1105, 1122, 1164, 1175, 1192, 1229, 1240, 1249, 1262, 1271, 1300, 1321, 1326, 1342, 1354, 1388, 1392, 1416, 1426, 1460, 1464, 1475, 1475, 1492, 1502, 1509, 1513, 3023, 3027, 3041, 3044, 3056, 3071, 3102, 3121, 3122, 3130, 3132, 3134, 3149, 3166
Zero-point energy: 613.8 kJ/mol
Entropy at 298.15 K (vibrations below 60 cm^-1 counted as 60): 565.1 J/(mol K)
Rotational constants (GHz): 0.580, 0.317, 0.281

**C[P@](CF)O[C@@]1(C)COCC[C@@]1(Cl)C(F)(F)F, C9H14ClF4O2P**

31
C[P@](CF)O[C@@]1(C)COCC[C@@]1(Cl)C(F)(F)F C9H14ClF4O2P
C -0.05 -2.43 1.95
P -0.66 -0.72 2.02
C -2.45 -1.14 1.96
F -3.21 0.02 2.01
O -0.47 -0.34 0.42
C 0.10 0.91 0.03
C -0.78 2.07 0.47
C 1.50 1.07 0.65
O 2.34 -0.03 0.37
C 2.58 -0.13 -1.02
C 1.29 -0.35 -1.80
C 0.28 0.75 -1.51
Cl 0.89 2.30 -2.19
C -1.02 0.46 -2.29
F -1.96 1.38 -2.11
F -1.54 -0.72 -1.96
F -0.76 0.40 -3.61
H 1.03 -2.40 1.77
H -0.23 -2.93 2.91
H -0.52 -3.00 1.15
H -2.68 -1.66 1.03
H -2.71 -1.76 2.82
H -1.81 1.90 0.19
H -0.74 2.13 1.56
H -0.44 3.01 0.05
H 1.38 1.11 1.73
H 1.95 2.00 0.30
H 3.25 -0.98 -1.16
H 3.09 0.77 -1.38
H 0.85 -1.30 -1.49
H 1.50 -0.39 -2.87

Frequencies (harmonic, cm-1): 21, 29, 57, 84, 86, 117, 163, 180, 187, 195, 201, 219, 232, 256, 267, 275, 294, 317, 328, 360, 380, 384, 405, 426, 497, 523, 554, 582, 618, 630, 702, 709, 735, 744, 826, 853, 880, 897, 915, 924, 932, 972, 983, 1033, 1049, 1056, 1105, 1122, 1163, 1175, 1192, 1228, 1239, 1250, 1255, 1261, 1301, 1317, 1324, 1335, 1342, 1386, 1391, 1419, 1426, 1460, 1468, 1474, 1479, 1492, 1502, 1506, 1513, 3020, 3028, 3031, 3036, 3055, 3073, 3104, 3113, 3119, 3122, 3131, 3133, 3136, 3168
Zero-point energy: 612.9 kJ/mol
Entropy at 298.15 K (vibrations below 60 cm^-1 counted as 60): 568.1 J/(mol K)
Rotational constants (GHz): 0.546, 0.327, 0.269